## Geometry, computed (gas phase, Å, at the energy minimum)

15
C5H6ClNO2
Cl -2.0322 -0.7151 3.9486
C 1.4769 0.5960 -2.9666
C -1.3718 0.4415 1.5963
H 0.0232 1.4097 -1.6681
H -1.2444 -1.6684 1.9481
H 1.3850 1.3630 -3.7203
H 1.5940 -1.2181 -1.0306
O -0.6641 0.5154 0.4252
H -0.0040 -0.7294 2.7582
C 0.8785 -0.4236 -0.8536
N 0.2512 -0.5500 0.2567
C -1.0531 -0.7441 2.4827
C 0.7373 0.6222 -1.8525
O -2.1666 1.2984 1.8221
H 2.1901 -0.1974 -3.1463

Structure: C=C/C=N\OC(=O)CCl

23
C7H7N5O3S
H -1.2652 -0.2277 0.6178
C 0.6565 -1.1657 0.3056
N 1.6489 -1.4787 -0.5292
H 0.4052 -0.0679 -3.3315
O 2.0376 0.1603 2.8212
C 1.5418 -1.0834 -1.8005
N -1.6095 2.4049 -1.5211
H 2.3574 -1.3628 -2.4534
C 0.8900 -0.4822 2.6692
N 1.7210 1.2115 3.7315
N -0.0778 0.0357 3.3604
C -0.5519 -0.0402 -1.4057
N 0.5108 1.1019 4.0083
O -1.9590 0.8146 -3.3869
C -0.4730 -0.4496 -0.0845
C 0.4642 -0.3592 -2.2938
S -1.9637 0.8709 -1.9627
H -0.0516 -2.2333 2.0326
H 1.7109 -2.2338 1.8067
C 0.8073 -1.6345 1.7360
H -2.2502 2.7626 -0.8286
H -1.4769 3.0136 -2.3144
O -3.0728 0.4430 -1.1768

Structure: NS(=O)(=O)c1ccnc(Cc2nnno2)c1

25
C10H10N2O2S
H 5.3171 1.7516 -2.1781
H 4.2258 0.2721 -2.1445
H -2.7456 -1.6564 2.7738
C 3.4551 2.0322 -1.2408
C 0.4704 0.1587 -0.4533
C -1.0292 1.7271 0.6459
N 1.7331 0.2476 -0.9909
H -1.5462 -2.8348 2.1476
O -2.4834 -2.9221 -0.4787
C 2.1602 1.5382 -0.8064
O -4.1431 -1.2811 0.3935
C 4.3762 1.3118 -1.8860
H -1.2483 2.7200 1.0095
C -1.9493 0.6993 0.7469
C -2.5638 -2.4633 2.0696
H -0.2545 -1.8797 -0.7462
H 3.6294 3.0705 -0.9976
C -1.6437 -0.5816 0.2544
H -2.9242 0.8699 1.1804
C -0.4368 -0.8881 -0.3578
H -3.2794 -3.2692 2.2180
S -2.8361 -1.8673 0.4274
H 2.2477 -0.4902 -1.4338
N 1.2700 2.2857 -0.1927
C 0.1982 1.4490 0.0397

Structure: C=Cc1nc2ccc(S(C)(=O)=O)cc2[nH]1

25
C8H15NO
C -1.4217 0.4829 -0.5571
O 0.0727 -1.6611 -1.9429
H 1.5000 -0.1042 -2.0181
H -1.8435 -0.5195 -0.4935
H -0.9189 1.1360 2.7882
C 0.5553 -0.1347 0.9715
H -1.9329 -0.1162 2.0674
C -0.5751 0.8325 0.6624
H -0.3549 -1.8360 0.3160
H 0.6345 2.5102 1.3319
C 1.4025 -0.9071 0.0342
C 1.2301 -0.9871 -1.4481
H 1.5021 -3.1652 -1.4926
H -0.7272 2.9634 0.3028
H -2.2839 1.5895 1.7613
C 1.3493 -2.2877 -2.1085
H 0.7081 2.2184 -0.4090
H 2.4361 -1.0491 0.3314
N 0.4403 -1.6031 0.9073
H 1.0765 0.1711 1.8744
H -2.2528 1.1864 -0.6174
C 0.0491 2.2136 0.4603
H 1.6975 -2.3458 -3.1310
C -1.4823 0.8619 1.8952
H -0.8610 0.5509 -1.4859

Structure: CC(C)(C)[C@H]1N[C@H]1[C@H]1CO1

25
C8H15NO
H -0.6163 1.4807 1.6909
C 0.8297 -0.8195 -0.2701
C 1.3515 -0.2152 -1.5726
N -1.4597 -0.8839 0.9289
C 1.4455 -0.0868 0.9180
H -2.4887 0.4369 -0.4868
H -2.6474 2.8808 -0.2025
O -0.5465 2.5664 -0.1334
H 0.9504 -0.7450 -2.4388
H 2.4393 -0.2833 -1.6123
H 1.0671 0.8345 -1.6491
H 2.2998 -2.4106 -0.2150
H 0.9728 -0.3915 1.8509
H -1.7765 3.6565 1.2170
C -1.8047 2.8664 0.4781
C -0.6868 -0.7682 -0.3113
H 1.3631 0.9933 0.8094
H -1.0764 -1.3306 -1.1563
H -2.2626 -1.4862 0.8015
H 2.5069 -0.3314 0.9755
C 1.2155 -2.2977 -0.1894
H 0.8464 -2.7381 0.7375
H 0.7974 -2.8590 -1.0269
C -1.5891 0.3339 0.1098
C -1.1306 1.5978 0.7468

Structure: CC(C)(C)[C@H]1N[C@H]1[C@@H]1CO1

25
C8H15NO
O -2.5502 0.2043 -1.8820
C -0.4200 1.0715 -0.9786
N -0.9811 1.5261 0.3079
H -0.2261 0.3539 2.8475
H 2.2506 0.9257 0.0701
H -1.9938 1.5154 0.2323
H -1.8875 -0.4538 -3.7915
H 1.6088 -1.3943 -0.6276
H -1.0827 -1.2611 -2.3444
H 2.5564 0.4978 1.7486
H 1.0095 -0.8957 3.0547
H 0.5180 -2.3590 0.3763
H -0.5799 -1.3232 2.4136
H 2.1162 -1.9185 0.9807
C -1.5848 -0.3936 -2.7545
C -1.3369 0.9111 -2.1421
C 1.7781 0.7912 1.0436
H 0.5285 1.5343 -1.2201
C 0.6969 -0.2837 0.9981
H -1.2724 -0.6113 0.0881
C 0.1945 -0.5541 2.4154
H 1.3604 1.7448 1.3630
C 1.2670 -1.5654 0.3947
C -0.4948 0.1434 0.1635
H -1.4746 1.7941 -2.7573

Structure: CC(C)(C)[C@H]1N[C@@H]1[C@H]1CO1